# Enthalpies of isomers of C7H11O2P (computed, gas phase, 298.15 K, ±1.9 kJ/mol)

isomer,relative enthalpy (kJ/mol)
CP(C)C#CCCC(=O)O,0.0
COC(=O)[C@H]1C=C1P(C)C,113.0